## Reaction enthalpies from bond strengths, calculated (gas phase, 298.15 K, bond dissociation enthalpies in kcal/mol, from a machine-learned potential, ±0.5 kcal/mol)

C=CC(C=C)SC#N + [H][H] -> C=CCSC#N + C=C: ΔH -6.7 kcal/mol
  broken: C-C in C=CC(C=C)SC#N 84.7, H-H in [H][H] 104.1
  formed: C-H in C=CCSC#N 85.0, C-H in C=C 110.5

C=CC(CC)SC#N + CCl -> CCC(C)SC#N + C=CCl: ΔH -1.1 kcal/mol
  broken: C-C in C=CC(CC)SC#N 96.6, C-Cl in CCl 83.6
  formed: C-C in CCC(C)SC#N 86.7, C-Cl in C=CCl 94.6

C=CC(CF)SC#N + [H][H] -> C=C + N#CSCCF: ΔH -6.5 kcal/mol
  broken: C-C in C=CC(CF)SC#N 96.6, H-H in [H][H] 104.1
  formed: C-H in C=C 110.5, C-H in N#CSCCF 96.7